Enthalpies of isomers, computed (isolated molecules, 298.15 K, ±0.4 kcal/mol)

**C9H13NO**

{"isomer": "CC(C)c1cnccc1CO", "relative_enthalpy_kcal_per_mol": 0.0}
{"isomer": "C#CCCC(=O)NCC1CC1", "relative_enthalpy_kcal_per_mol": 44.8}
{"isomer": "c1noc2c1CCCCCC2", "relative_enthalpy_kcal_per_mol": 24.1}

**C12H18N2O3S**

{"isomer": "O=C(O)[C@@H]1CCC[C@@H]2O[C@H](/N=N/C3CC3)C[C@@H]2S1", "relative_enthalpy_kcal_per_mol": 2.9}
{"isomer": "O=C(O)[C@@H]1CCC[C@@H]2O[C@@H](/N=N/C3CC3)C[C@H]2S1", "relative_enthalpy_kcal_per_mol": 0.0}